## Deprotonation enthalpies (calculated, gas phase, 298.15 K, from a machine-learned potential, ±0.4 kcal/mol)

### O=C1CC(Cl)N1

| ion formed | atom | deprotonation enthalpy (kcal/mol) |
| --- | --- | --- |
| O=C1CC(Cl)[N-]1 | N | 345.0 |

### O=C1CC(F)N1

| ion formed | atom | deprotonation enthalpy (kcal/mol) |
| --- | --- | --- |
| O=C1CC(F)[N-]1 | N | 349.8 |
| O=C1[CH-]C(F)N1 | C | 365.5 |

### O=C1CC(O)N1

| ion formed | atom | deprotonation enthalpy (kcal/mol) |
| --- | --- | --- |
| O=C1CC(O)[N-]1 | N | 352.2 |
| O=C1[CH-]C(O)N1 | C | 367.5 |

### O=C1CC([N+](=O)[O-])N1

| ion formed | atom | deprotonation enthalpy (kcal/mol) |
| --- | --- | --- |
| O=C1CC([N+](=O)[O-])[N-]1 | N | 339.4 |
| O=C1C[C-]([N+](=O)[O-])N1 | C | 350.9 |
| O=C1[CH-]C([N+](=O)[O-])N1 | C | 354.2 |

### O=C1CC([SiH3])N1

| ion formed | atom | deprotonation enthalpy (kcal/mol) |
| --- | --- | --- |
| O=C1CC([SiH3])[N-]1 | N | 352.9 |
| O=C1[CH-]C([SiH3])N1 | C | 368.2 |

### O=C1CCN1

| ion formed | atom | deprotonation enthalpy (kcal/mol) |
| --- | --- | --- |
| O=C1CC[N-]1 | N | 360.0 |
| O=C1[CH-]CN1 | C | 376.5 |

### O=C1NC(Br)C1CO

| ion formed | atom | deprotonation enthalpy (kcal/mol) |
| --- | --- | --- |
| O=C1NC(Br)C1C[O-] | O | 359.9 |

### O=C1NC(C2CO2)C1F

| ion formed | atom | deprotonation enthalpy (kcal/mol) |
| --- | --- | --- |
| O=C1[N-]C(C2CO2)C1F | N | 345.5 |
| O=C1NC(C2CO2)[C-]1F | C | 367.2 |